## Computed bond strengths (gas phase, 298.15 K, machine-learned potential, ±2 kJ/mol)

### CC(C)(C)CNS(=O)(=O)CC(=O)O

bond	radicals formed	bond dissociation enthalpy (kJ/mol)
O-H	CC(C)(C)CNS(=O)(=O)CC([O])=O + hydrogen atom ([H])	467.0
C-O	CC(C)(C)CNS(=O)(=O)C[C]=O + hydroxyl radical ([OH])	460.9
N-H	CC(C)(C)C[N]S(=O)(=O)CC(=O)O + hydrogen atom ([H])	430.5
C-H	[CH2]C(C)(C)CNS(=O)(=O)CC(=O)O + hydrogen atom ([H])	430.0
C-H	CC(C)(C)CNS(=O)(=O)[CH]C(=O)O + hydrogen atom ([H])	412.1
C-H	CC(C)(C)[CH]NS(=O)(=O)CC(=O)O + hydrogen atom ([H])	399.8
C-N	[CH2]C(C)(C)C + [NH]S(=O)(=O)CC(=O)O	392.8
C-C	[CH2]S(=O)(=O)NCC(C)(C)C + O=[C]O	386.5
C-C	methyl radical ([CH3]) + C[C](C)CNS(=O)(=O)CC(=O)O	371.0
C-C	tert-butyl radical (C[C](C)C) + [CH2]NS(=O)(=O)CC(=O)O	350.2
N-S	CC(C)(C)C[NH] + O=C(O)C[S](=O)=O	326.1
C-S	CC(C)(C)CN[S](=O)=O + [CH2]C(=O)O	284.9

### CC(C)(C)CNS(=O)(=O)CC(C)(C)C

bond	radicals formed	bond dissociation enthalpy (kJ/mol)
C-H	[CH2]C(C)(C)CNS(=O)(=O)CC(C)(C)C + hydrogen atom ([H])	427.8
C-H	[CH2]C(C)(C)CS(=O)(=O)NCC(C)(C)C + hydrogen atom ([H])	425.6
N-H	CC(C)(C)C[N]S(=O)(=O)CC(C)(C)C + hydrogen atom ([H])	412.9
C-H	CC(C)(C)[CH]S(=O)(=O)NCC(C)(C)C + hydrogen atom ([H])	412.8
C-H	CC(C)(C)[CH]NS(=O)(=O)CC(C)(C)C + hydrogen atom ([H])	397.2
C-N	[CH2]C(C)(C)C + CC(C)(C)CS([NH])(=O)=O	374.9
C-C	[CH2]S(=O)(=O)NCC(C)(C)C + tert-butyl radical (C[C](C)C)	366.3
C-C	methyl radical ([CH3]) + C[C](C)CNS(=O)(=O)CC(C)(C)C	365.1
C-C	C[C](C)CS(=O)(=O)NCC(C)(C)C + methyl radical ([CH3])	352.0
C-C	tert-butyl radical (C[C](C)C) + [CH2]NS(=O)(=O)CC(C)(C)C	346.8
C-S	CC(C)(C)CN[S](=O)=O + [CH2]C(C)(C)C	306.8
N-S	CC(C)(C)C[NH] + CC(C)(C)C[S](=O)=O	306.4

### CC(C)(C)CNS(=O)(=O)CC(F)(F)F

bond	radicals formed	bond dissociation enthalpy (kJ/mol)
C-F	CC(C)(C)CNS(=O)(=O)C[C](F)F + fluorine atom ([F])	522.4
C-H	CC(C)(C)CNS(=O)(=O)[CH]C(F)(F)F + hydrogen atom ([H])	432.6
C-H	[CH2]C(C)(C)CNS(=O)(=O)CC(F)(F)F + hydrogen atom ([H])	427.3
N-H	CC(C)(C)C[N]S(=O)(=O)CC(F)(F)F + hydrogen atom ([H])	423.0
C-C	[CH2]S(=O)(=O)NCC(C)(C)C + F[C](F)F	405.2
C-H	CC(C)(C)[CH]NS(=O)(=O)CC(F)(F)F + hydrogen atom ([H])	399.7
C-N	[CH2]C(C)(C)C + [NH]S(=O)(=O)CC(F)(F)F	387.5
C-C	methyl radical ([CH3]) + C[C](C)CNS(=O)(=O)CC(F)(F)F	369.5
C-C	tert-butyl radical (C[C](C)C) + [CH2]NS(=O)(=O)CC(F)(F)F	350.4
N-S	CC(C)(C)C[NH] + O=[S](=O)CC(F)(F)F	322.5
C-S	CC(C)(C)CN[S](=O)=O + [CH2]C(F)(F)F	296.8

### CC(C)(C)CNS(=O)(=O)CC(N)=O

bond	radicals formed	bond dissociation enthalpy (kJ/mol)
N-H	CC(C)(C)CNS(=O)(=O)CC([NH])=O + hydrogen atom ([H])	480.1
C-N	CC(C)(C)CNS(=O)(=O)C[C]=O + amino radical ([NH2])	428.8
N-H	CC(C)(C)C[N]S(=O)(=O)CC(N)=O + hydrogen atom ([H])	425.7
C-H	[CH2]C(C)(C)CNS(=O)(=O)CC(N)=O + hydrogen atom ([H])	425.1
C-H	CC(C)(C)CNS(=O)(=O)[CH]C(N)=O + hydrogen atom ([H])	412.3
C-H	CC(C)(C)[CH]NS(=O)(=O)CC(N)=O + hydrogen atom ([H])	400.4
C-N	[CH2]C(C)(C)C + [NH]S(=O)(=O)CC(N)=O	391.5
C-C	[CH2]S(=O)(=O)NCC(C)(C)C + N[C]=O	376.3
C-C	methyl radical ([CH3]) + C[C](C)CNS(=O)(=O)CC(N)=O	368.8
C-C	tert-butyl radical (C[C](C)C) + [CH2]NS(=O)(=O)CC(N)=O	353.4
N-S	CC(C)(C)C[NH] + NC(=O)C[S](=O)=O	323.0
C-S	CC(C)(C)CN[S](=O)=O + [CH2]C(N)=O	299.6

### CC(C)(C)CNS(=O)(=O)CC=O

bond	radicals formed	bond dissociation enthalpy (kJ/mol)
C-H	[CH2]C(C)(C)CNS(=O)(=O)CC=O + hydrogen atom ([H])	426.3
N-H	CC(C)(C)C[N]S(=O)(=O)CC=O + hydrogen atom ([H])	421.2
C-H	CC(C)(C)CNS(=O)(=O)[CH]C=O + hydrogen atom ([H])	400.9
C-H	CC(C)(C)[CH]NS(=O)(=O)CC=O + hydrogen atom ([H])	400.7
C-N	[CH2]C(C)(C)C + [NH]S(=O)(=O)CC=O	385.6
C-H	CC(C)(C)CNS(=O)(=O)C[C]=O + hydrogen atom ([H])	378.5
C-C	methyl radical ([CH3]) + C[C](C)CNS(=O)(=O)CC=O	369.3
C-C	tert-butyl radical (C[C](C)C) + [CH2]NS(=O)(=O)CC=O	351.8
C-C	[CH2]S(=O)(=O)NCC(C)(C)C + formyl radical ([CH]=O)	349.3
N-S	CC(C)(C)C[NH] + O=CC[S](=O)=O	322.7
C-S	CC(C)(C)CN[S](=O)=O + [CH2]C=O	272.9

### CC(C)(C)CNS(=O)(=O)CCN

bond	radicals formed	bond dissociation enthalpy (kJ/mol)
C-H	[CH2]C(C)(C)CNS(=O)(=O)CCN + hydrogen atom ([H])	429.7
N-H	CC(C)(C)C[N]S(=O)(=O)CCN + hydrogen atom ([H])	424.1
C-H	CC(C)(C)CNS(=O)(=O)[CH]CN + hydrogen atom ([H])	424.0
N-H	CC(C)(C)CNS(=O)(=O)CC[NH] + hydrogen atom ([H])	417.4
C-H	CC(C)(C)[CH]NS(=O)(=O)CCN + hydrogen atom ([H])	405.2
C-H	CC(C)(C)CNS(=O)(=O)C[CH]N + hydrogen atom ([H])	382.7
C-N	[CH2]C(C)(C)C + [NH]S(=O)(=O)CCN	381.7
C-C	methyl radical ([CH3]) + C[C](C)CNS(=O)(=O)CCN	371.1
C-N	[CH2]CS(=O)(=O)NCC(C)(C)C + amino radical ([NH2])	363.7
C-C	[CH2]S(=O)(=O)NCC(C)(C)C + [CH2]N	361.4
C-C	tert-butyl radical (C[C](C)C) + [CH2]NS(=O)(=O)CCN	346.5
C-S	CC(C)(C)CN[S](=O)=O + [CH2]CN	320.0
N-S	CC(C)(C)C[NH] + NCC[S](=O)=O	316.2